Computed bond strengths (gas phase, 298.15 K, from a machine-learned potential, ±2 kJ/mol)

NC(=O)c1cccnc1Cl:

bond	radicals formed	bond dissociation enthalpy (kJ/mol)
C-H	NC(=O)c1[c]ccnc1Cl + hydrogen atom ([H])	481.0
C-H	NC(=O)c1c[c]cnc1Cl + hydrogen atom ([H])	478.8
N-H	[NH]C(=O)c1cccnc1Cl + hydrogen atom ([H])	469.9
C-H	NC(=O)c1cc[c]nc1Cl + hydrogen atom ([H])	454.7
C-C	N[C]=O + Clc1[c]cccn1	418.1
C-N	amino radical ([NH2]) + O=[C]c1cccnc1Cl	414.8
C-Cl	NC(=O)c1[c]nccc1 + chlorine atom ([Cl])	368.9

NC(=O)c1cccnc1F:

bond	radicals formed	bond dissociation enthalpy (kJ/mol)
C-F	NC(=O)c1[c]nccc1 + fluorine atom ([F])	520.1
C-H	NC(=O)c1[c]ccnc1F + hydrogen atom ([H])	484.1
N-H	[NH]C(=O)c1cccnc1F + hydrogen atom ([H])	481.0
C-H	NC(=O)c1c[c]cnc1F + hydrogen atom ([H])	480.9
C-H	NC(=O)c1cc[c]nc1F + hydrogen atom ([H])	457.1
C-C	N[C]=O + Fc1[c]cccn1	431.2
C-N	amino radical ([NH2]) + O=[C]c1cccnc1F	426.4

NC(=O)c1cccnc1OO:

bond	radicals formed	bond dissociation enthalpy (kJ/mol)
N-H	[NH]C(=O)c1cccnc1OO + hydrogen atom ([H])	484.1
C-H	NC(=O)c1[c]ccnc1OO + hydrogen atom ([H])	483.8
C-H	NC(=O)c1c[c]cnc1OO + hydrogen atom ([H])	483.1
C-H	NC(=O)c1cc[c]nc1OO + hydrogen atom ([H])	461.5
C-C	N[C]=O + OOc1[c]cccn1	436.6
C-N	amino radical ([NH2]) + O=[C]c1cccnc1OO	429.5
O-H	NC(=O)c1cccnc1O[O] + hydrogen atom ([H])	399.6
C-O	NC(=O)c1[c]nccc1 + [O]O	356.2
O-O	NC(=O)c1cccnc1[O] + hydroxyl radical ([OH])	121.5